Calculated bond dissociation enthalpy by substituent (gas phase, 298.15 K, from a machine-learned potential, ±0.5 kcal/mol):

| substituent | molecule | product | bond dissociation enthalpy (kcal/mol) |
| --- | --- | --- | --- |
| amino | CN(C)CC(N)O | [CH2]N(C)C + N[CH]O | 80.9 |
| cyano | CN(C)CC(O)C#N | [CH2]N(C)C + N#C[CH]O | 71.8 |
| chloromethyl | CN(C)CC(O)CCl | [CH2]N(C)C + O[CH]CCl | 78.9 |
| aminomethyl | CN(C)CC(O)CN | [CH2]N(C)C + NC[CH]O | 78.3 |
| H | CN(C)CCO | [CH2]N(C)C + [CH2]O | 80.3 |
| methyl | CC(O)CN(C)C | C[CH]O + [CH2]N(C)C | 80.6 |
| 2-hydroxyethyl | CN(C)CC(O)CCO | [CH2]N(C)C + O[CH]CCO | 79.1 |
| cyclopropyl | CN(C)CC(O)C1CC1 | [CH2]N(C)C + O[CH]C1CC1 | 79.4 |
| 4-methylphenyl | Cc1ccc(C(O)CN(C)C)cc1 | Cc1ccc([CH]O)cc1 + [CH2]N(C)C | 69.4 |
| propargyl | C#CCC(O)CN(C)C | C#CC[CH]O + [CH2]N(C)C | 81.0 |

| substituent | molecule | product | bond dissociation enthalpy (kcal/mol) |
| --- | --- | --- | --- |
| trifluoromethyl | C#CCOC(=O)C(N)C(F)(F)F | C#C[CH2] + NC(C([O])=O)C(F)(F)F | 76.5 |
| carboxy | C#CCOC(=O)C(N)C(=O)O | C#C[CH2] + NC(C([O])=O)C(=O)O | 76.2 |
| acetoxy | C#CCOC(=O)C(N)OC(C)=O | C#C[CH2] + CC(=O)OC(N)C([O])=O | 75.3 |
| phenyl | C#CCOC(=O)C(N)c1ccccc1 | C#C[CH2] + NC(C([O])=O)c1ccccc1 | 74.8 |
| methoxy | C#CCOC(=O)C(N)OC | C#C[CH2] + COC(N)C([O])=O | 75.5 |
| carbamoyl | C#CCOC(=O)C(N)C(N)=O | C#C[CH2] + NC(=O)C(N)C([O])=O | 75.7 |
| bromo | C#CCOC(=O)C(N)Br | C#C[CH2] + NC(Br)C([O])=O | 77.7 |
| acetamido | C#CCOC(=O)C(N)NC(C)=O | C#C[CH2] + CC(=O)NC(N)C([O])=O | 74.1 |
| nitro | C#CCOC(=O)C(N)[N+](=O)[O-] | C#C[CH2] + NC(C([O])=O)[N+](=O)[O-] | 78.4 |
| fluoro | C#CCOC(=O)C(N)F | C#C[CH2] + NC(F)C([O])=O | 77.0 |
| chloro | C#CCOC(=O)C(N)Cl | C#C[CH2] + NC(Cl)C([O])=O | 77.6 |
| methylsulfonyl | C#CCOC(=O)C(N)S(C)(=O)=O | C#C[CH2] + CS(=O)(=O)C(N)C([O])=O | 77.6 |

| substituent | molecule | product | bond dissociation enthalpy (kcal/mol) |
| --- | --- | --- | --- |
| hydroxymethyl | CN(C)CNCCO | CN(C)C[NH] + [CH2]CO | 87.6 |
| acetoxy | CC(=O)OCNCN(C)C | [CH2]OC(C)=O + CN(C)C[NH] | 88.9 |
| cyclopropyl | CN(C)CNCC1CC1 | CN(C)C[NH] + [CH2]C1CC1 | 80.6 |
| carboxy | CN(C)CNCC(=O)O | CN(C)C[NH] + [CH2]C(=O)O | 80.5 |
| nitro | CN(C)CNC[N+](=O)[O-] | CN(C)C[NH] + [CH2][N+](=O)[O-] | 88.7 |
| mercapto | CN(C)CNCS | CN(C)C[NH] + [CH2]S | 78.9 |
| bromo | CN(C)CNCBr | CN(C)C[NH] + [CH2]Br | 88.3 |
| hydroxy | CN(C)CNCO | CN(C)C[NH] + [CH2]O | 88.2 |
| methylsulfonyl | CN(C)CNCS(C)(=O)=O | CN(C)C[NH] + [CH2]S(C)(=O)=O | 87.8 |
| acetamido | CC(=O)NCNCN(C)C | [CH2]NC(C)=O + CN(C)C[NH] | 81.7 |
| amino | CN(C)CNCN | CN(C)C[NH] + [CH2]N | 79.3 |
| aminomethyl | CN(C)CNCCN | CN(C)C[NH] + [CH2]CN | 84.6 |
| vinyl | C=CCNCN(C)C | [CH2]C=C + CN(C)C[NH] | 68.4 |
| dimethylamino | CN(C)CNCN(C)C | [CH2]N(C)C + CN(C)C[NH] | 76.9 |
| cyano | CN(C)CNCC#N | CN(C)C[NH] + [CH2]C#N | 74.8 |
| carbamoyl | CN(C)CNCC(N)=O | CN(C)C[NH] + [CH2]C(N)=O | 81.3 |
| ethynyl | C#CCNCN(C)C | C#C[CH2] + CN(C)C[NH] | 71.6 |
| trifluoromethyl | CN(C)CNCC(F)(F)F | CN(C)C[NH] + [CH2]C(F)(F)F | 85.5 |
| acetyl | CC(=O)CNCN(C)C | [CH2]C(C)=O + CN(C)C[NH] | 79.0 |
| phenyl | CN(C)CNCc1ccccc1 | CN(C)C[NH] + [CH2]c1ccccc1 | 71.2 |
| H | CNCN(C)C | [CH3] + CN(C)C[NH] | 81.7 |
| ethyl | CCCNCN(C)C | [CH2]CC + CN(C)C[NH] | 82.8 |
| fluoro | CN(C)CNCF | CN(C)C[NH] + [CH2]F | 92.3 |
| isopropyl | CC(C)CNCN(C)C | [CH2]C(C)C + CN(C)C[NH] | 82.7 |
| methyl | CCNCN(C)C | [CH2]C + CN(C)C[NH] | 82.5 |
| benzyl | CN(C)CNCCc1ccccc1 | CN(C)C[NH] + [CH2]Cc1ccccc1 | 85.0 |
| chloro | CN(C)CNCCl | CN(C)C[NH] + [CH2]Cl | 87.1 |
| tert-butyl | CN(C)CNCC(C)(C)C | CN(C)C[NH] + [CH2]C(C)(C)C | 83.8 |
| methoxycarbonyl | COC(=O)CNCN(C)C | [CH2]C(=O)OC + CN(C)C[NH] | 80.3 |
| methoxy | COCNCN(C)C | [CH2]OC + CN(C)C[NH] | 84.4 |
| formyl | CN(C)CNCC=O | CN(C)C[NH] + [CH2]C=O | 76.9 |
| methylthio | CSCNCN(C)C | [CH2]SC + CN(C)C[NH] | 76.8 |